Binding of pairs of molecules (computed, gas phase, best geometry found, against the relaxed molecules far apart, ±0.4 kJ/mol)

| pair | interaction energy (kJ/mol) | closest contact |
| --- | --- | --- |
| NC=C=O with CSC | -22.1 | O···H 2.54 Å |
| CC#C[N+](=O)[O-] with C1CCOC1 | -24.0 | H···O 2.37 Å |
| O[C@@H]1C=CCC1 with c1ccncc1 | -19.0 | H···C 2.53 Å |
| [SiH3][C@@H]1CCCO1 with CC | -9.5 | H···H 2.45 Å |
| C=CCC1=CC1 with c1ccsc1 | -13.6 | H···H 2.75 Å |
| CS(=O)(=O)CBr with CC | -10.0 | H···H 2.34 Å |

16
NC=C=O and CSC, interaction energy -22.1 kJ/mol
N -0.802 -1.048 -2.273
C -0.546 0.358 -2.371
C 0.421 0.950 -1.697
O 1.250 1.472 -1.062
H -0.622 -1.377 -1.333
H -0.232 -1.577 -2.917
H -1.182 0.983 -2.979
C -1.071 0.539 1.494
S -0.212 -1.021 1.236
C 1.439 -0.518 1.745
H -1.059 0.811 2.547
H -2.100 0.399 1.173
H -0.614 1.328 0.901
H 2.094 -1.377 1.619
H 1.797 0.302 1.125
H 1.440 -0.223 2.792

22
CC#C[N+](=O)[O-] and C1CCOC1, interaction energy -24.0 kJ/mol
C -0.721 -0.389 -2.775
C 0.544 0.014 -2.178
C 1.582 0.349 -1.674
N 2.762 0.767 -1.058
O 3.762 0.853 -1.757
O 2.702 1.018 0.142
H -1.524 -0.201 -2.065
H -0.695 -1.450 -3.016
H -0.897 0.168 -3.693
C -0.306 0.541 2.220
C 0.104 -0.840 1.716
C -1.057 -1.194 0.797
O -1.571 0.044 0.295
C -0.945 1.136 0.977
H 0.534 1.131 2.577
H -1.042 0.453 3.020
H 1.032 -0.765 1.151
H 0.237 -1.569 2.512
H -0.755 -1.816 -0.048
H -1.853 -1.710 1.339
H -0.185 1.579 0.327
H -1.708 1.881 1.192

25
O[C@@H]1C=CCC1 and c1ccncc1, interaction energy -19.0 kJ/mol
O -2.057 -0.928 -0.554
C -0.976 -1.850 -0.629
C -0.463 -2.281 0.719
C 0.864 -2.192 0.804
C 1.489 -1.711 -0.477
C 0.277 -1.273 -1.319
H -1.734 -0.155 -0.080
H -1.388 -2.698 -1.178
H -1.128 -2.629 1.497
H 1.447 -2.460 1.674
H 2.042 -2.521 -0.957
H 2.193 -0.896 -0.304
H 0.350 -1.578 -2.361
H 0.188 -0.185 -1.304
C -1.187 2.554 0.171
C -0.127 2.792 -0.693
C 1.122 2.273 -0.371
N 1.365 1.547 0.725
C 0.335 1.322 1.544
C -0.951 1.804 1.317
H -2.174 2.939 -0.044
H -0.259 3.366 -1.598
H 1.969 2.442 -1.023
H 0.546 0.726 2.421
H -1.742 1.592 2.022